**Enthalpies of homolysis (computed, gas phase, 298.15 K, ±0.02 eV)**

**O=C(CCl)CBr**

bond: radicals formed; enthalpy of homolysis (eV)
- C-H: O=C([CH]Br)CCl + [H]; 3.981
- C-H: O=C([CH]Cl)CBr + [H]; 3.892
- C-C: O=[C]CCl + [CH2]Br; 3.514
- C-C: O=[C]CBr + [CH2]Cl; 3.422
- C-Cl: [CH2]C(=O)CBr + [Cl]; 3.270
- C-Br: [CH2]C(=O)CCl + [Br]; 2.674

**C=CC(O)OC(F)(F)F**

- C-F: C=CC(O)O[C](F)F + [F]; 5.535
- C-H: [CH]=CC(O)OC(F)(F)F + [H]; 4.858
- C-H: C=[C]C(O)OC(F)(F)F + [H]; 4.835
- O-H: C=CC([O])OC(F)(F)F + [H]; 4.656
- C-O: C=CC([O])O + F[C](F)F; 4.462
- C-C: [CH]=C + O[CH]OC(F)(F)F; 4.356
- C-H: C=C[C](O)OC(F)(F)F + [H]; 3.744
- C-O: C=C[CH]OC(F)(F)F + [OH]; 3.690
- C-O: C=C[CH]O + [O]C(F)(F)F; 3.674

**FC(F)Cc1ncns1**

- C-F: [F] + F[CH]Cc1ncns1; 5.261
- C-H: FC(F)Cc1n[c]ns1 + [H]; 4.937
- C-C: [CH2]C(F)F + [c]1ncns1; 4.621
- C-H: F[C](F)Cc1ncns1 + [H]; 4.459
- C-H: FC(F)[CH]c1ncns1 + [H]; 3.949
- C-C: F[CH]F + [CH2]c1ncns1; 3.610